# Electron affinities of radicals, computed (isolated molecules, 298.15 K, from a machine-learned potential, ±0.5 kcal/mol)

| radical | anion | electron affinity (kcal/mol) |
| --- | --- | --- |
| FC1([S])COCO1 | FC1([S-])COCO1 | 67.8 |
| CC(C)C[N]C(=O)OCC(C)(C)C | CC(C)C[N-]C(=O)OCC(C)(C)C | 62.6 |
| CN([CH]C=O)C(=O)CC=O | CN([CH-]C=O)C(=O)CC=O | 58.9 |
| CN(CC=O)C(=O)[CH]C=O | CN(CC=O)C(=O)[CH-]C=O | 67.6 |
| N#Cc1ccc(COC=CB([O])O)cc1 | N#Cc1ccc(COC=CB([O-])O)cc1 | 76.9 |
| [C]#CC(C=C)SC=Cc1ccc(F)cc1 | [C-]#CC(C=C)SC=Cc1ccc(F)cc1 | 83.4 |
| O=C(Oc1ccsc1)[C]1CCCCC1C(=O)Oc1nnno1 | O=C(Oc1ccsc1)[C-]1CCCCC1C(=O)Oc1nnno1 | 60.7 |
| CO[CH]C(=O)NCC(C)C | CO[CH-]C(=O)NCC(C)C | 25.2 |
| COCC(=O)[N]CC(C)C | COCC(=O)[N-]CC(C)C | 65.6 |
| [CH2]C(=O)CCCCS | [CH2-]C(=O)CCCCS | 52.9 |
| CC(=O)CCCC[S] | CC(=O)CCCC[S-] | 53.3 |
| [NH]c1cccc(C(=O)OCC(=O)O)c1 | [NH-]c1cccc(C(=O)OCC(=O)O)c1 | 51.2 |
| Nc1cccc(C(=O)O[CH]C(=O)O)c1 | Nc1cccc(C(=O)O[CH-]C(=O)O)c1 | 45.8 |
| Nc1cccc(C(=O)OCC([O])=O)c1 | Nc1cccc(C(=O)OCC(=O)[O-])c1 | 88.3 |
| CC(C)(C)N1CCC(F)[CH]C1=O | CC(C)(C)N1CCC(F)[CH-]C1=O | 47.4 |